Relaxed molecules: calculated positions (Å); atoms in the order of the SMILES, hydrogens last

atom x y z
O1 -0.40 -1.20 2.20
C2 -0.73 -1.92 1.29
C3 -1.26 -1.46 -0.03
N4 -1.69 -2.47 -0.80
C5 -2.26 -2.18 -1.97
C6 -2.43 -0.88 -2.43
C7 -1.97 0.17 -1.64
C8 -1.37 -0.12 -0.43
O9 -0.96 0.92 0.35
C10 0.39 1.07 0.59
C11 0.74 1.86 1.67
C12 2.08 2.09 1.94
C13 3.07 1.53 1.14
C14 2.71 0.74 0.06
C15 1.36 0.51 -0.23
H16 -0.69 -3.02 1.36
H17 -2.59 -3.03 -2.56
H18 -2.90 -0.70 -3.38
H19 -2.06 1.20 -1.95
H20 -0.05 2.27 2.29
H21 2.35 2.71 2.79
H22 4.11 1.71 1.36
H23 3.46 0.30 -0.57
H24 1.09 -0.10 -1.08

SMILES: O=Cc1ncccc1Oc1ccccc1

atom x y z
C1 2.99 0.06 -1.52
C2 2.04 -0.87 -1.52
C3 0.99 -1.03 -0.46
O4 -0.26 -1.16 -1.17
C5 -1.25 -1.79 -0.49
O6 -1.09 -2.30 0.59
C7 -2.55 -1.69 -1.22
Si8 -3.35 -0.01 -0.96
C9 0.90 0.09 0.53
C10 1.28 -0.11 1.86
C11 1.21 0.92 2.78
C12 0.74 2.15 2.36
F13 0.66 3.16 3.25
C14 0.34 2.38 1.05
C15 0.43 1.34 0.14
H16 3.73 0.09 -2.31
H17 3.05 0.81 -0.74
H18 2.00 -1.61 -2.31
H19 1.16 -1.97 0.07
H20 -3.21 -2.47 -0.84
H21 -2.39 -1.83 -2.29
H22 -3.45 0.28 0.49
H23 -4.70 -0.04 -1.55
H24 -2.55 1.04 -1.62
H25 1.63 -1.09 2.17
H26 1.50 0.79 3.81
H27 -0.02 3.36 0.77
H28 0.13 1.50 -0.89

SMILES: C=C[C@H](OC(=O)C[SiH3])c1ccc(F)cc1